Isomers, computed (isolated molecules, 298.15 K, from a machine-learned potential, ±0.2 kcal/mol)

**C11H11N3O3S**

isomer: enthalpy above the lowest of these (kcal/mol)
- Nc1cccc(Oc2cnc(OC/C=N/O)s2)c1: 0.1
- Nc1cccc(Oc2cnc(OC/C=N\O)s2)c1: 0.0

**C2H5NS**

- S[C@H]1CN1: 24.5
- C=NCS: 16.3
- N[C@H]1CS1: 9.7
- N=CCS: 7.6
- CSC=N: 7.3
- CC(=N)S: 0.0